Computed vibrations (isolated molecules, harmonic):

CP(C)[C@@H]1CC[C@@H]1[C@H](F)c1ccccc1, C13H18FP

Harmonic vibrations (cm^-1): 31, 42, 54, 69, 112, 135, 169, 187, 196, 206, 210, 232, 266, 294, 342, 364, 409, 415, 479, 546, 626, 635, 656, 692, 706, 711, 730, 766, 818, 832, 856, 861, 878, 887, 926, 933, 952, 969, 982, 990, 1007, 1009, 1018, 1031, 1049, 1053, 1097, 1103, 1166, 1173, 1198, 1200, 1221, 1235, 1251, 1263, 1271, 1295, 1300, 1318, 1324, 1334, 1351, 1390, 1407, 1467, 1468, 1477, 1482, 1484, 1490, 1503, 1534, 1636, 1656, 3024, 3026, 3040, 3048, 3058, 3063, 3066, 3110, 3111, 3113, 3129, 3132, 3142, 3172, 3182, 3191, 3199, 3209
Zero-point energy: 732 kJ/mol
Entropy at 298.15 K (vibrations below 60 cm^-1 counted as 60): 523.9 J/(mol K)
Rotational constants (GHz): 1.229, 0.279, 0.262

CP(C)[C@@H]1CC[C@H]1[C@H](F)c1ccccc1, C13H18FP

Harmonic vibrations (cm^-1): 36, 39, 52, 75, 96, 125, 166, 184, 192, 199, 220, 234, 272, 280, 328, 357, 361, 410, 503, 543, 626, 630, 680, 702, 710, 716, 730, 771, 821, 836, 858, 862, 876, 901, 924, 938, 954, 961, 965, 990, 1008, 1017, 1024, 1040, 1051, 1059, 1075, 1102, 1154, 1174, 1197, 1202, 1208, 1231, 1250, 1271, 1276, 1284, 1298, 1315, 1324, 1330, 1351, 1381, 1400, 1462, 1467, 1475, 1479, 1482, 1488, 1501, 1533, 1635, 1655, 3020, 3023, 3032, 3039, 3057, 3059, 3078, 3108, 3109, 3110, 3124, 3124, 3137, 3170, 3182, 3190, 3199, 3208
Zero-point energy: 731 kJ/mol
Entropy at 298.15 K (vibrations below 60 cm^-1 counted as 60): 526.2 J/(mol K)
Rotational constants (GHz): 0.718, 0.419, 0.314

C=C(C)C/C(=N/C)C(C)(C)C, C10H19N

Harmonic vibrations (cm^-1): 58, 65, 94, 130, 178, 186, 223, 232, 254, 280, 294, 305, 329, 338, 374, 388, 418, 435, 450, 493, 604, 647, 695, 772, 839, 857, 913, 922, 951, 956, 965, 987, 1022, 1041, 1048, 1066, 1079, 1098, 1117, 1177, 1227, 1243, 1256, 1294, 1317, 1321, 1397, 1403, 1416, 1428, 1439, 1450, 1475, 1484, 1486, 1492, 1493, 1498, 1506, 1511, 1515, 1533, 1535, 1690, 1705, 3029, 3033, 3034, 3036, 3040, 3060, 3098, 3100, 3102, 3105, 3107, 3114, 3118, 3123, 3128, 3138, 3140, 3160, 3226
Zero-point energy: 713 kJ/mol
Entropy at 298.15 K (vibrations below 60 cm^-1 counted as 60): 469.6 J/(mol K)
Rotational constants (GHz): 1.438, 0.874, 0.685